Deprotonation enthalpies, computed (gas phase, 298.15 K, ±2 kJ/mol):

NNC1(N)NCCO1:

| ion formed | atom | deprotonation enthalpy (kJ/mol) |
| --- | --- | --- |
| NNC1(N)[N-]CCO1 | N | 1561 |
| [NH-]C1(NN)NCCO1 | N | 1570 |
| [NH-]NC1(N)NCCO1 | N | 1608 |

NNC1(NCCNCCO)CSCc2sc(N)nc21:

| ion formed | atom | deprotonation enthalpy (kJ/mol) |
| --- | --- | --- |
| [NH-]c1nc2c(s1)CSCC2(NN)NCCNCCO | N | 1432 |
| NNC1([N-]CCNCCO)CSCc2sc(N)nc21 | N | 1543 |
| NNC1(NCC[N-]CCO)CSCc2sc(N)nc21 | N | 1579 |
| N[N-]C1(NCCNCCO)CSCc2sc(N)nc21 | N | 1594 |
| [NH-]NC1(NCCNCCO)CSCc2sc(N)nc21 | N | 1623 |

NNC1(S)CC(CO)C1:

| ion formed | atom | deprotonation enthalpy (kJ/mol) |
| --- | --- | --- |
| NNC1([S-])CC(CO)C1 | S | 1419 |
| NNC1(S)CC(C[O-])C1 | O | 1512 |

NNC1(S)CCNCC1:

| ion formed | atom | deprotonation enthalpy (kJ/mol) |
| --- | --- | --- |
| NNC1([S-])CCNCC1 | S | 1437 |
| NNC1(S)CC[N-]CC1 | N | 1602 |

NNC12CCC1CNC2:

| ion formed | atom | deprotonation enthalpy (kJ/mol) |
| --- | --- | --- |
| NNC12CCC1C[N-]C2 | N | 1604 |
| N[N-]C12CCC1CNC2 | N | 1607 |
| [NH-]NC12CCC1CNC2 | N | 1611 |

NNC12CCc3c[nH]nc3C1CSC(S(N)(=O)=O)C2:

| ion formed | atom | deprotonation enthalpy (kJ/mol) |
| --- | --- | --- |
| [NH-]S(=O)(=O)C1CC2(NN)CCc3c[nH]nc3C2CS1 | N | 1399 |
| NNC12CCc3c[n-]nc3C1CSC(S(N)(=O)=O)C2 | N | 1421 |
| NNC12CCc3c[nH]nc3C1CS[C-](S(N)(=O)=O)C2 | C | 1512 |
| [NH-]NC12CCc3c[nH]nc3C1CSC(S(N)(=O)=O)C2 | N | 1557 |